Geometry of O=Cc1nncn1/C=N\O, C4H4N4O2, computed (isolated molecules, Å, at the energy minimum):

Rotational constants (GHz): 2.053, 1.234, 0.771

14
O=Cc1nncn1/C=N\O
C 0.065 0.238 1.249
C -0.927 -0.013 -0.996
C 1.193 -0.421 -0.929
H 2.193 -0.546 -0.565
O -2.750 0.636 0.387
O 2.235 -0.140 1.584
H -2.963 0.274 -1.595
H -0.921 0.507 1.591
C -2.324 0.327 -0.704
N 0.142 -0.051 -0.124
H 2.805 -0.106 2.356
N -0.546 -0.332 -2.206
N 0.801 -0.591 -2.163
N 0.997 0.218 2.115